Computed effects of one substituent (isolated molecules, 298.15 K, ±2 kJ/mol):

Bond dissociation enthalpy

substituent	molecule	product	bond dissociation enthalpy (kJ/mol)
amino	Nc1ccc2cccc(F)c2c1	Nc1ccc2[c]ccc(F)c2c1 + [H]	475.9
isopropyl	CC(C)c1ccc2cccc(F)c2c1	CC(C)c1ccc2[c]ccc(F)c2c1 + [H]	476.4
ethyl	CCc1ccc2cccc(F)c2c1	CCc1ccc2[c]ccc(F)c2c1 + [H]	476.5
phenyl	Fc1cccc2ccc(-c3ccccc3)cc12	Fc1cc[c]c2ccc(-c3ccccc3)cc12 + [H]	476.7
mercapto	Fc1cccc2ccc(S)cc12	Fc1cc[c]c2ccc(S)cc12 + [H]	476.9
ethynyl	C#Cc1ccc2cccc(F)c2c1	C#Cc1ccc2[c]ccc(F)c2c1 + [H]	477.3
chloro	Fc1cccc2ccc(Cl)cc12	Fc1cc[c]c2ccc(Cl)cc12 + [H]	477.4
methoxycarbonyl	COC(=O)c1ccc2cccc(F)c2c1	COC(=O)c1ccc2[c]ccc(F)c2c1 + [H]	477.5

Loss of hydrogen from the alcohol

substituent	molecule	product	reaction enthalpy (kJ/mol)
mercapto	C=CCC(O)S	C=CCC(=O)S + [H][H]	44.7
aminomethyl	C=CCC(O)CN	C=CCC(=O)CN + [H][H]	68.4
fluoromethyl	C=CCC(O)CF	C=CCC(=O)CF + [H][H]	74.8
2-oxopropyl	C=CCC(O)CC(C)=O	C=CCC(=O)CC(C)=O + [H][H]	75.1
trimethylsilyl	C=CCC(O)[Si](C)(C)C	C=CCC(=O)[Si](C)(C)C + [H][H]	77.6
carboxymethyl	C=CCC(O)CC(=O)O	C=CCC(=O)CC(=O)O + [H][H]	78.4
acetyl	C=CCC(O)C(C)=O	C=CCC(=O)C(C)=O + [H][H]	86.2
cyano	C=CCC(O)C#N	C=CCC(=O)C#N + [H][H]	87.3

Proton affinity

substituent	molecule	product	proton affinity (kJ/mol)
trifluoromethoxy	NCCCOC(F)(F)F	[NH3+]CCCOC(F)(F)F	919.4
chloro	NCCCCl	[NH3+]CCCCl	921.8
ethyl	CCCCCN	CCCCC[NH3+]	923.7
fluoro	NCCCF	[NH3+]CCCF	926.6
4-pyridyl	NCCCc1ccncc1	[NH3+]CCCc1ccncc1	929.5
trimethylsilyl	C[Si](C)(C)CCCN	C[Si](C)(C)CCC[NH3+]	932.7
ethynyl	C#CCCCN	C#CCCC[NH3+]	937.3
carbamoyl	NCCCC(N)=O	NC(=O)CCC[NH3+]	986.8